Heats of reaction (computed, isolated molecules, 298.15 K, ±1.8 to 5 kJ/mol):

{"reaction": "O=C1CC(Br)N1 + Cl = O=C1CC(Cl)N1 + Br", "heat_of_reaction_kj_per_mol": 6}
{"reaction": "O=C1CC(Br)N1 = O=C1C=CN1 + Br", "heat_of_reaction_kj_per_mol": 138}
{"reaction": "O=C1CC(Br)N1 + N = NC1CC(=O)N1 + Br", "heat_of_reaction_kj_per_mol": 0}
{"reaction": "O=C1CC(Br)N1 + ClCl = O=C1CC(Cl)(Br)N1 + Cl", "heat_of_reaction_kj_per_mol": -111}
{"reaction": "CC(=O)c1ccccc1S + [H][H] = CC(O)c1ccccc1S", "heat_of_reaction_kj_per_mol": -55}
{"reaction": "CC(=O)c1ccccc1S + O = CC(O)(O)c1ccccc1S", "heat_of_reaction_kj_per_mol": -10}
{"reaction": "CC(=O)c1ccccc1S + CO = COC(C)(O)c1ccccc1S", "heat_of_reaction_kj_per_mol": -31}
{"reaction": "CC(=O)c1ccccc1S + C = CC=O + Cc1ccccc1S", "heat_of_reaction_kj_per_mol": 38}
{"reaction": "NC1CCCC(Br)N1 + N = NC1CCCC(N)N1 + Br", "heat_of_reaction_kj_per_mol": 31}
{"reaction": "NC1CCCC(Br)N1 + Cl = NC1CCCC(Cl)N1 + Br", "heat_of_reaction_kj_per_mol": 11}
{"reaction": "NC1CCCC(Br)N1 = NC1CCC=CN1 + Br", "heat_of_reaction_kj_per_mol": 81}
{"reaction": "NC1CCCC(Br)N1 + ClCl = NC1CCCC(Cl)(Br)N1 + Cl", "heat_of_reaction_kj_per_mol": -115}
{"reaction": "NC(=O)c1nc(Oc2cc([N+](=O)[O-])nnn2)ns1 + O[N+](=O)[O-] = NC(=O)c1nc(Oc2nnnc([N+](=O)[O-])c2[N+](=O)[O-])ns1 + O", "heat_of_reaction_kj_per_mol": -50}
{"reaction": "NC(=O)c1nc(Oc2cc([N+](=O)[O-])nnn2)ns1 + C = Cc1nc(Oc2cc([N+](=O)[O-])nnn2)ns1 + NC=O", "heat_of_reaction_kj_per_mol": 25}
{"reaction": "NC(=O)c1nc(Oc2cc([N+](=O)[O-])nnn2)ns1 + ClCl = NC(=O)c1nc(Oc2nnnc([N+](=O)[O-])c2Cl)ns1 + Cl", "heat_of_reaction_kj_per_mol": -91}
{"reaction": "NC(=O)c1nc(Oc2cc([N+](=O)[O-])nnn2)ns1 + 3 [H][H] = NC(=O)c1nc(Oc2cc(N)nnn2)ns1 + 2 O", "heat_of_reaction_kj_per_mol": -529}
{"reaction": "CCNC(N)=S + ClCl = CC(Cl)NC(N)=S + Cl", "heat_of_reaction_kj_per_mol": -137}
{"reaction": "CCNC(N)=S + C = CC + CNC(N)=S", "heat_of_reaction_kj_per_mol": 19}
{"reaction": "CCNC(N)=S + ClCl = NC(=S)NCCCl + Cl", "heat_of_reaction_kj_per_mol": -123}
{"reaction": "OCCc1nnns1 = C=Cc1nnns1 + O", "heat_of_reaction_kj_per_mol": 39}
{"reaction": "OCCc1nnns1 + ClCl = OCC(Cl)c1nnns1 + Cl", "heat_of_reaction_kj_per_mol": -112}
{"reaction": "OCCc1nnns1 + ClCl = OC(Cl)Cc1nnns1 + Cl", "heat_of_reaction_kj_per_mol": -140}
{"reaction": "OCCc1nnns1 + C = CCO + Cc1nnns1", "heat_of_reaction_kj_per_mol": 18}
{"reaction": "C#Cc1cc(OC(C)=O)cc(SC)c1 + O[N+](=O)[O-] = C#Cc1cc(OC(C)=O)cc(SC)c1[N+](=O)[O-] + O", "heat_of_reaction_kj_per_mol": -95}
{"reaction": "C#Cc1cc(OC(C)=O)cc(SC)c1 + ClCl = C#Cc1cc(SC)cc(OC(C)=O)c1Cl + Cl", "heat_of_reaction_kj_per_mol": -110}
{"reaction": "C#Cc1cc(OC(C)=O)cc(SC)c1 + O = C#Cc1cc(O)cc(SC)c1 + CC(=O)O", "heat_of_reaction_kj_per_mol": -11}
{"reaction": "C#Cc1cc(OC(C)=O)cc(SC)c1 + ClCl = C#Cc1cc(OC(C)=O)cc(SCCl)c1 + Cl", "heat_of_reaction_kj_per_mol": -110}